Bond dissociation enthalpy by substituent (computed, isolated molecules, 298.15 K, machine-learned potential, ±0.5 kcal/mol)

substituent: molecule; product; bond dissociation enthalpy (kcal/mol)
H: CCCC(=O)Nc1ccccc1; CCCC([NH])=O + [c]1ccccc1; 110.0
chloro: CCCC(=O)Nc1cccc(Cl)c1; CCCC([NH])=O + Clc1c[c]ccc1; 110.1
bromo: CCCC(=O)Nc1cccc(Br)c1; CCCC([NH])=O + Brc1c[c]ccc1; 110.1
hydroxymethyl: CCCC(=O)Nc1cccc(CO)c1; CCCC([NH])=O + OCc1c[c]ccc1; 110.3
vinyl: C=Cc1cccc(NC(=O)CCC)c1; C=Cc1c[c]ccc1 + CCCC([NH])=O; 110.3
fluoro: CCCC(=O)Nc1cccc(F)c1; CCCC([NH])=O + Fc1c[c]ccc1; 110.4
acetoxy: CCCC(=O)Nc1cccc(OC(C)=O)c1; CCCC([NH])=O + CC(=O)Oc1c[c]ccc1; 110.4
mercapto: CCCC(=O)Nc1cccc(S)c1; CCCC([NH])=O + Sc1c[c]ccc1; 110.5
dimethylamino: CCCC(=O)Nc1cccc(N(C)C)c1; CCCC([NH])=O + CN(C)c1c[c]ccc1; 110.6
cyano: CCCC(=O)Nc1cccc(C#N)c1; CCCC([NH])=O + N#Cc1c[c]ccc1; 110.7
formyl: CCCC(=O)Nc1cccc(C=O)c1; CCCC([NH])=O + O=Cc1c[c]ccc1; 110.8
methylsulfonyl: CCCC(=O)Nc1cccc(S(C)(=O)=O)c1; CCCC([NH])=O + CS(=O)(=O)c1c[c]ccc1; 110.9

aminomethyl: CSCOC(=O)NCCN; [CH2]SC + NCCNC([O])=O; 79.8
benzyl: CSCOC(=O)NCCc1ccccc1; [CH2]SC + [O]C(=O)NCCc1ccccc1; 80.4
hydroxymethyl: CSCOC(=O)NCCO; [CH2]SC + [O]C(=O)NCCO; 80.6
amino: CSCOC(=O)NCN; [CH2]SC + NCNC([O])=O; 80.7
formyl: CSCOC(=O)NCC=O; [CH2]SC + [O]C(=O)NCC=O; 80.9
methoxycarbonyl: COC(=O)CNC(=O)OCSC; COC(=O)CNC([O])=O + [CH2]SC; 81.1
ethyl: CCCNC(=O)OCSC; CCCNC([O])=O + [CH2]SC; 81.1
vinyl: C=CCNC(=O)OCSC; C=CCNC([O])=O + [CH2]SC; 81.2
dimethylamino: CSCOC(=O)NCN(C)C; [CH2]SC + CN(C)CNC([O])=O; 81.5
ethynyl: C#CCNC(=O)OCSC; C#CCNC([O])=O + [CH2]SC; 81.9
methylthio: CSCNC(=O)OCSC; CSCNC([O])=O + [CH2]SC; 82.2
trifluoromethyl: CSCOC(=O)NCC(F)(F)F; [CH2]SC + [O]C(=O)NCC(F)(F)F; 82.7